## Conformers of N#Cc1cc2c3c(nc(OCCN)c2s1)CC[C@@H]3OC(F)(F)F, calculated (isolated molecules, atoms numbered as in the SMILES, hydrogens last, from a machine-learned potential, ±0.004 eV)

conformer  shape                                                                                                     ΔE (eV)
1          N8-C9-O10-C11 -2°; C9-O10-C11-C12 -178°; O10-C11-C12-N13 65°; C11-C12-N13-H29 177°; C17-C18-O19-C20 103°  0.000
2          N8-C9-O10-C11 -2°; C9-O10-C11-C12 -179°; O10-C11-C12-N13 65°; C11-C12-N13-H29 -65°; C17-C18-O19-C20 96°   0.003
3          N8-C9-O10-C11 1°; C9-O10-C11-C12 85°; O10-C11-C12-N13 63°; C11-C12-N13-H29 179°; C17-C18-O19-C20 102°     0.027
4          N8-C9-O10-C11 2°; C9-O10-C11-C12 83°; O10-C11-C12-N13 59°; C11-C12-N13-H29 -58°; C17-C18-O19-C20 95°      0.036
5          N8-C9-O10-C11 2°; C9-O10-C11-C12 82°; O10-C11-C12-N13 179°; C11-C12-N13-H29 61°; C17-C18-O19-C20 103°     0.055